**Geometry, computed (gas phase, Å, at the energy minimum)**

**C#C[C@@H]1N[C@H]2CC[C@H]2CS1, C8H11NS**

21
C8H11NS
H 2.0742 0.6050 0.2189
H -2.1157 -1.3133 -1.8090
H -0.7571 -1.8548 0.2229
C -0.5196 0.2366 -1.4098
C -1.4488 0.8983 -0.4050
C 1.9136 1.5940 3.4214
H -1.9903 0.1536 0.1826
H -0.6628 -1.4412 -2.8197
H 0.3071 -2.7316 -0.8872
C -1.0388 -1.1582 -1.8383
C 0.4679 0.5923 1.4245
N 1.3313 -0.0401 0.4544
C 1.2520 1.1229 2.5322
H 1.4529 -0.6485 -1.4985
C -0.1904 -1.7827 -0.7045
H -0.2401 -0.1496 1.7993
H -0.2585 0.9460 -2.1937
S -0.5553 1.9681 0.7509
H 2.4926 1.9978 4.2141
H -2.1903 1.5166 -0.9083
C 0.6760 -0.5113 -0.7473

Rotational constants (GHz): 2.320, 0.864, 0.688

**C#C[C@@H]1NC[C@@](N)(O)S1, C5H8N2OS**

17
C5H8N2OS
H 1.1890 1.2522 2.3695
H -1.0488 1.2067 1.3976
H -1.2122 -4.0177 -2.0704
N 1.5018 1.2253 -0.7630
O 1.5146 1.5969 1.5329
H 2.4085 0.7845 -0.8373
C 0.8835 0.8877 0.4884
C -1.1040 -3.1935 -1.4104
H -1.3939 -1.2860 1.1437
H -0.8855 0.1608 -1.3174
H 1.6389 2.2297 -0.8002
S 0.9625 -0.9229 0.7592
C -0.6204 1.1829 0.3938
C -0.8244 -1.1222 0.2302
H -0.7823 2.1483 -0.0830
C -0.9797 -2.2570 -0.6636
N -1.2475 0.1243 -0.3699

Rotational constants (GHz): 2.888, 0.974, 0.896

**C#C[C@@H]1NC[C@@H](S)[C@@H](Oc2nnco2)[C@@H]1/N=C/C1CCCCC1, C16H22N4O2S**

45
C16H22N4O2S
H 1.5065 1.4720 3.2271
H 0.0845 -1.4064 -4.4228
H 2.7700 -1.0562 -2.0662
H -0.7967 0.7601 2.7184
H -1.1853 4.8227 3.3134
O -0.3896 -2.8179 -0.4187
H 0.4285 0.3399 -3.0580
H 1.0025 3.8026 3.9568
N 1.2564 -0.2287 -3.1844
H -0.2626 -3.2362 -3.0788
N -2.4112 -3.1977 -1.5830
C 0.5350 -2.6119 -2.6835
C 0.8547 2.1111 2.6270
H 1.4009 -4.4398 -1.4203
H -0.5833 2.6015 0.3047
C 3.0199 1.9586 -1.1246
C -0.2192 1.2638 1.9316
H -0.8454 -1.3058 -1.7359
H -3.8168 -5.2066 0.4833
C -1.5794 -3.3447 -0.6073
C 1.0442 -0.9608 -0.7985
H 1.6685 -1.5362 -0.1047
H -1.9223 1.5290 0.6403
H 3.4555 2.8777 -0.8205
H -2.4359 3.8580 1.3793
C 0.9182 -1.5380 -3.7359
H -0.3369 2.7229 4.3059
H -2.4199 2.7574 2.7449
C 0.4480 0.1961 1.1236
H 1.7647 -1.9028 -4.3209
C 0.2237 3.1952 3.4934
S 1.9764 -3.6790 -2.3585
H 1.4803 2.5727 1.8565
C 1.9481 -0.3548 -1.9075
N 0.2953 0.0839 -0.1304
C -3.2279 -4.5309 -0.1077
C 0.0294 -1.8927 -1.4505
H -0.1429 4.6072 1.9170
C -0.7201 4.0699 2.6755
C -1.7858 3.2253 1.9851
H 1.1184 -0.4779 1.6735
C 2.5283 0.9200 -1.4867
O -2.0022 -4.1692 0.3685
C -1.1563 2.1428 1.1146
N -3.5183 -3.9965 -1.2354

Rotational constants (GHz): 0.310, 0.153, 0.115

**C#C[C@@H]1NC[C@@H](S)[C@H](Oc2nnco2)[C@@H]1/N=C\C1CCCCC1, C16H22N4O2S**

45
C16H22N4O2S
H -3.9619 2.8116 -0.6406
C -0.8380 0.3771 -3.9451
O -0.7903 -0.5387 3.4800
H 4.6983 -2.1925 0.3095
H 1.2142 -1.1838 1.7710
H 3.9256 -3.4428 -0.6406
C -1.4172 0.7944 -2.9745
H 1.9894 1.1815 -0.5093
C -2.2710 2.7869 0.6955
C 1.9825 -1.3710 -1.5920
C 1.0392 0.6433 -0.4732
H 0.2200 -1.3370 -0.3479
C -1.3690 -0.2847 2.2903
S -3.3320 3.3686 2.0495
N -1.8300 -1.3298 1.6874
H 3.0037 -2.8581 1.7952
H -0.5596 -2.3865 4.4357
H -3.0073 4.2873 -0.6642
O -1.3698 0.9768 1.9320
N -2.2512 2.7235 -1.8087
H -3.0872 0.8357 -1.7296
C -2.9397 3.2018 -0.6215
H 1.8891 -3.2815 0.5160
H -3.0547 0.7808 0.7565
N -1.5384 -2.4035 2.5514
C -1.3187 0.7884 -0.5138
C 3.7691 -2.4590 -0.1961
H -2.5220 2.9969 3.0457
H 4.0322 -1.6815 -2.2035
H -1.2947 3.2622 0.7721
H 1.7728 -0.7440 -2.4598
C 1.1916 -0.8476 -0.3679
C 2.6241 -2.5352 0.8259
H -0.3454 0.0176 -4.8141
H -1.3307 -0.3008 -0.5096
C -2.0857 1.2770 -1.7662
N 0.0024 1.3803 -0.5276
C 1.9250 -1.1872 0.9441
C 3.4765 -1.4321 -1.2998
C -0.9411 -1.8909 3.5629
C -2.0860 1.2841 0.7113
H 3.8232 -0.4432 -0.9907
H 1.6257 -2.3728 -1.8403
H -1.3292 3.1418 -1.8635
H 2.6661 -0.4134 1.1680

Rotational constants (GHz): 0.315, 0.194, 0.137